A distorted molecule: calculated positions (Å), displacements from the relaxed shape (Å), forces (eV/Å, ±0.009) and work on the way back, half of force times distance (eV); atoms in the order of the SMILES, hydrogens last

C/N=C(\Cc1ccc(Cl)cc1)c1cccs1:

{"atoms": ["C", "N", "C", "C", "C", "C", "C", "C", "Cl", "C", "C", "C", "C", "C", "C", "S", "H", "H", "H", "H", "H", "H", "H", "H", "H", "H", "H", "H"],
 "positions": [[1.583, -2.777, -1.042], [0.891, -2.45, 0.194], [-0.003, -1.537, 0.193], [-0.461, -0.78, -1.067], [0.062, 0.595, -1.09], [1.295, 0.886, -0.596], [1.743, 2.224, -0.611], [0.998, 3.219, -1.268], [1.61, 4.814, -1.302], [-0.222, 2.885, -1.838], [-0.686, 1.596, -1.736], [-0.713, -1.268, 1.454], [-1.663, -0.342, 1.645], [-2.068, -0.236, 3.034], [-1.372, -1.145, 3.801], [-0.285, -2.054, 2.858], [1.889, -1.915, -1.582], [2.528, -3.359, -0.731], [0.978, -3.388, -1.668], [-1.601, -0.8, -1.045], [-0.17, -1.341, -1.96], [1.852, 0.194, -0.034], [2.705, 2.524, -0.184], [-0.833, 3.711, -2.348], [-1.714, 1.362, -2.163], [-2.091, 0.324, 0.889], [-2.834, 0.419, 3.422], [-1.458, -1.291, 4.85]],
 "displacements": [[-0.03, 0.013, -0.03], [-0.007, -0.002, -0.012], [0.029, 0.035, 0.026], [0.027, 0.037, -0.005], [0.022, -0.005, 0.021], [0.023, -0.05, -0.044], [-0.018, -0.011, 0.014], [-0.008, 0.011, -0.006], [0.007, -0.018, 0.049], [0.003, -0.017, -0.013], [0.012, -0.003, 0.008], [-0.009, -0.026, 0.029], [0.021, -0.035, -0.01], [0.01, 0.013, 0.017], [0.012, -0.004, 0.013], [-0.028, -0.005, -0.02], [-0.027, 0.0, 0.009], [0.024, -0.011, 0.011], [-0.022, 0.041, -0.017], [-0.022, -0.009, 0.03], [0.007, 0.015, -0.005], [-0.001, 0.013, 0.004], [-0.008, 0.03, 0.002], [-0.031, 0.038, -0.034], [-0.053, 0.004, 0.016], [0.004, -0.003, 0.005], [-0.003, 0.0, 0.018], [0.025, 0.019, 0.003]],
 "forces": [[1.856, -0.989, 1.832], [-0.079, 0.089, 0.177], [-0.372, -0.563, -0.761], [-1.645, -1.439, 0.959], [-1.162, 0.477, -1.298], [0.479, 2.459, 0.553], [0.241, 0.306, -0.567], [0.525, -1.327, 0.687], [0.021, 0.444, -0.103], [-1.042, 2.058, -0.918], [-1.418, -0.609, -0.403], [0.845, 0.04, -1.861], [-1.912, 1.888, 1.161], [0.548, -0.761, -0.608], [-0.46, 0.706, -0.803], [0.718, -0.957, 1.349], [0.319, 0.808, -0.554], [-1.471, 0.801, -0.722], [-0.478, -0.645, -0.515], [1.36, 0.203, -0.141], [0.007, 0.118, 0.187], [0.64, -0.944, 0.377], [-0.419, -0.318, -0.065], [0.965, -1.465, 0.815], [1.506, 0.179, 0.615], [0.34, -0.405, 0.161], [0.091, 0.044, -0.093], [-0.001, -0.202, 0.539]],
 "work": [[0.062], [0.001], [0.025], [0.051], [0.028], [0.068], [0.008], [0.011], [0.006], [0.013], [0.009], [0.031], [0.059], [0.007], [0.009], [0.021], [0.007], [0.026], [0.004], [0.018], [0.0], [0.006], [0.003], [0.057], [0.035], [-0.002], [0.001], [0.001]]}

Sum of the work: 0.565 eV. Energy above the relaxed shape: 0.574 eV